## Computed deprotonation enthalpies of CC(=O)c1ccc(C#N)[nH]1 (gas phase, 298.15 K, from a machine-learned potential, ±2 kJ/mol)

ion formed,atom,deprotonation enthalpy (kJ/mol)
CC(=O)c1ccc(C#N)[n-]1,N,1374.7
[CH2-]C(=O)c1ccc(C#N)[nH]1,C,1463.1